Heats of reaction (calculated, isolated molecules, 298.15 K, ±0.4 to 0.9 kcal/mol)

reaction,ΔH (kcal/mol),ΔG (kcal/mol),log10 K
N#CC(N)([SiH3])CN + methane (C) = ethylamine (CCN) + N#CC(N)[SiH3],7.3,4.7,-3.4
N#CC(N)([SiH3])CN + chlorine (ClCl) = N#CC(N)([SiH3])C(N)Cl + hydrogen chloride (Cl),-34.5,-33.5,24.6
N#CC(N)([SiH3])CN + water (O) = NCC(N)([SiH3])C(N)=O,-20.5,-8.6,6.3
N#CC(N)([SiH3])CN + methane (C) = acetonitrile (CC#N) + NCC(N)[SiH3],4.2,2.8,-2.0
N#CC(N)([SiH3])C[SiH3] + methane (C) = acetonitrile (CC#N) + NC([SiH3])C[SiH3],2.7,0.8,-0.6
N#CC(N)([SiH3])C[SiH3] + water (O) = NC(=O)C(N)([SiH3])C[SiH3],-21.3,-10.2,7.5
N#CC(N)([SiH3])C[SiH3] + chlorine (ClCl) = N#CC(N)([SiH3])C([SiH3])Cl + hydrogen chloride (Cl),-27.5,-26.8,19.7
N#CC(N)([SiH3])C[SiH3] + methane (C) = hydrogen cyanide (C#N) + CC(N)([SiH3])C[SiH3],7.7,7.7,-5.6
N#CC(N)CC=O + methanol (CO) = COC(O)CC(N)C#N,-12.9,-0.6,0.4
N#CC(N)CC=O + hydrogen cyanide (C#N) = N#CC(N)CC(O)C#N,-13.5,-3.0,2.2
N#CC(N)CC=O + methane (C) = acetonitrile (CC#N) + NCCC=O,0.7,-0.7,0.5
N#CC(N)CC=O + methylamine (CN) = CN=CCC(N)C#N + water (O),-6.2,-5.0,3.6
N#CC(N)CC=O + chlorine (ClCl) = N#CC(N)C(Cl)C=O + hydrogen chloride (Cl),-25.9,-25.8,18.9
N#CC(N)CC=O + chlorine (ClCl) = N#CC(N)(Cl)CC=O + hydrogen chloride (Cl),-28.6,-27.9,20.4
N#CC(N)CC=O + water (O) = NC(=O)C(N)CC=O,-22.6,-11.3,8.3
N#CC(N)CC=O + hydroxylamine (NO) = N#CC(N)CC=NO + water (O),-12.8,-11.9,8.7
N#CC(N)CCc1ccccc1 + chlorine (ClCl) = N#CC(N)(Cl)CCc1ccccc1 + hydrogen chloride (Cl),-28.7,-28.0,20.5
N#CC(N)CCc1ccccc1 + chlorine (ClCl) = N#CC(N)CCc1ccc(Cl)cc1 + hydrogen chloride (Cl),-29.3,-28.7,21.0
N#CC(N)CCc1ccccc1 + methane (C) = acetonitrile (CC#N) + NCCCc1ccccc1,3.7,2.2,-1.6
N#CC(N)CCc1ccccc1 + nitric acid (O[N+](=O)[O-]) = N#CC(N)CCc1ccccc1[N+](=O)[O-] + water (O),-27.7,-25.8,18.9
N#CC(N)CCc1ccccc1 + nitric acid (O[N+](=O)[O-]) = N#CC(N)CCc1ccc([N+](=O)[O-])cc1 + water (O),-30.4,-28.9,21.2
N#CC(N)CCc1ccccc1 + water (O) = NC(=O)C(N)CCc1ccccc1,-19.9,-8.2,6.0
N#CC(N)CCc1ccccc1 + chlorine (ClCl) = N#CC(N)CC(Cl)c1ccccc1 + hydrogen chloride (Cl),-29.0,-28.4,20.8
N#CC(N)CCc1ccccc1 + methane (C) = CCC(N)C#N + toluene (Cc1ccccc1),3.7,0.4,-0.3
N#CC(N)CO + methane (C) = CC(N)C#N + methanol (CO),6.6,4.4,-3.2
N#CC(N)CO + methane (C) = acetonitrile (CC#N) + ethanolamine (NCCO),1.8,0.6,-0.4
N#CC(N)CO + chlorine (ClCl) = N#CC(N)C(O)Cl + hydrogen chloride (Cl),-32.9,-32.0,23.4
N#CC(N)CO = C=C(N)C#N + water (O),5.0,-6.2,4.6
N#CC(N)CO + chlorine (ClCl) = N#CC(N)(Cl)CO + hydrogen chloride (Cl),-28.1,-27.4,20.1
N#CC(N)CO + water (O) = NC(=O)C(N)CO,-21.8,-10.1,7.4
N#CC(N)CO = N#CC(N)C=O + hydrogen ([H][H]),23.0,13.6,-9.9
N#CC(N)COc1ccccc1 + methane (C) = acetonitrile (CC#N) + NCCOc1ccccc1,1.0,-0.6,0.5
N#CC(N)COc1ccccc1 + nitric acid (O[N+](=O)[O-]) = N#CC(N)COc1ccc([N+](=O)[O-])cc1 + water (O),-30.8,-29.3,21.5
N#CC(N)COc1ccccc1 + chlorine (ClCl) = N#CC(N)C(Cl)Oc1ccccc1 + hydrogen chloride (Cl),-30.5,-29.9,21.9
N#CC(N)COc1ccccc1 + chlorine (ClCl) = N#CC(N)(Cl)COc1ccccc1 + hydrogen chloride (Cl),-28.4,-27.6,20.2
N#CC(N)COc1ccccc1 + chlorine (ClCl) = N#CC(N)COc1ccccc1Cl + hydrogen chloride (Cl),-27.7,-27.1,19.8
N#CC(N)COc1ccccc1 + nitric acid (O[N+](=O)[O-]) = N#CC(N)COc1ccccc1[N+](=O)[O-] + water (O),-25.6,-24.0,17.6
N#CC(N)COc1ccccc1 + water (O) = NC(=O)C(N)COc1ccccc1,-21.9,-10.6,7.8
N#CC(N)COc1ccccc1 + chlorine (ClCl) = N#CC(N)COc1ccc(Cl)cc1 + hydrogen chloride (Cl),-28.8,-28.2,20.7
N#CC(N)Cc1ccc(N)cc1 + nitric acid (O[N+](=O)[O-]) = N#CC(N)Cc1ccc(N)c([N+](=O)[O-])c1 + water (O),-32.1,-30.4,22.3
N#CC(N)Cc1ccc(N)cc1 + chlorine (ClCl) = N#CC(N)Cc1ccc(N)cc1Cl + hydrogen chloride (Cl),-29.5,-29.0,21.3
N#CC(N)Cc1ccc(N)cc1 + chlorine (ClCl) = N#CC(N)(Cl)Cc1ccc(N)cc1 + hydrogen chloride (Cl),-29.6,-28.7,21.0
N#CC(N)Cc1ccc(N)cc1 + methane (C) = acetonitrile (CC#N) + NCCc1ccc(N)cc1,3.5,1.9,-1.4
N#CC(N)Cc1ccc(N)cc1 + water (O) = NC(=O)C(N)Cc1ccc(N)cc1,-20.7,-9.0,6.6
N#CC(N)Cc1ccc(N)cc1 + chlorine (ClCl) = N#CC(N)C(Cl)c1ccc(N)cc1 + hydrogen chloride (Cl),-28.3,-27.6,20.2
N#CC(N)Cc1ccc(N)cc1 + chlorine (ClCl) = N#CC(N)Cc1ccc(N)c(Cl)c1 + hydrogen chloride (Cl),-30.5,-29.7,21.8
N#CC(N)Cc1ccc(N)cc1 + methane (C) = CCc1ccc(N)cc1 + N#CCN,7.2,4.3,-3.2
N#CC(N)Cc1ccc([N+](=O)[O-])cc1 + chlorine (ClCl) = N#CC(N)Cc1ccc([N+](=O)[O-])c(Cl)c1 + hydrogen chloride (Cl),-22.1,-21.5,15.8
N#CC(N)Cc1ccc([N+](=O)[O-])cc1 + nitric acid (O[N+](=O)[O-]) = N#CC(N)Cc1ccc([N+](=O)[O-])cc1[N+](=O)[O-] + water (O),-24.6,-22.6,16.6
N#CC(N)Cc1ccc([N+](=O)[O-])cc1 + 3 hydrogen ([H][H]) = N#CC(N)Cc1ccc(N)cc1 + 2 water (O),-109.9,-106.8,78.2
N#CC(N)Cc1ccc([N+](=O)[O-])cc1 + water (O) = NC(=O)C(N)Cc1ccc([N+](=O)[O-])cc1,-21.7,-9.9,7.2
N#CC(N)Cc1ccc([N+](=O)[O-])cc1 + chlorine (ClCl) = N#CC(N)C(Cl)c1ccc([N+](=O)[O-])cc1 + hydrogen chloride (Cl),-26.9,-26.2,19.2
N#CC(N)Cc1ccc([N+](=O)[O-])cc1 + nitric acid (O[N+](=O)[O-]) = N#CC(N)Cc1ccc([N+](=O)[O-])c([N+](=O)[O-])c1 + water (O),-18.9,-17.3,12.7
N#CC(N)Cc1ccc([N+](=O)[O-])cc1 + methane (C) = acetonitrile (CC#N) + NCCc1ccc([N+](=O)[O-])cc1,2.0,0.3,-0.2
N#CC(N)Cc1ccc([N+](=O)[O-])cc1 + methane (C) = CC(N)C#N + Cc1ccc([N+](=O)[O-])cc1,2.4,-0.9,0.6